**Effects of one substituent, calculated (gas phase, 298.15 K, from a machine-learned potential, ±0.02 eV)**

**Bond dissociation enthalpy**

substituent: molecule, product, bond dissociation enthalpy (eV)
H: ClCCCc1ccc(Cl)cc1, [Cl] + [CH2]CCc1ccc(Cl)cc1, 3.726
cyclopropyl: Clc1ccc(CCC(Cl)C2CC2)cc1, Clc1ccc(CC[CH]C2CC2)cc1 + [Cl], 3.691
hydroxy: OC(Cl)CCc1ccc(Cl)cc1, O[CH]CCc1ccc(Cl)cc1 + [Cl], 3.682
carboxymethyl: O=C(O)CC(Cl)CCc1ccc(Cl)cc1, O=C(O)C[CH]CCc1ccc(Cl)cc1 + [Cl], 3.738
methylthio: CSC(Cl)CCc1ccc(Cl)cc1, CS[CH]CCc1ccc(Cl)cc1 + [Cl], 3.395
methyl: CC(Cl)CCc1ccc(Cl)cc1, C[CH]CCc1ccc(Cl)cc1 + [Cl], 3.752

substituent: molecule, product, bond dissociation enthalpy (eV)
cyclobutyl: CC(=O)OCC(=O)CC(O)C1CCC1, CC(=O)OCC(=O)CC([O])C1CCC1 + [H], 4.690
hydroxymethyl: CC(=O)OCC(=O)CC(O)CO, CC(=O)OCC(=O)CC([O])CO + [H], 4.731
H: CC(=O)OCC(=O)CCO, CC(=O)OCC(=O)CC[O] + [H], 4.706
silyl: CC(=O)OCC(=O)CC(O)[SiH3], CC(=O)OCC(=O)CC([O])[SiH3] + [H], 4.318
fluoro: CC(=O)OCC(=O)CC(O)F, CC(=O)OCC(=O)CC([O])F + [H], 4.664
propargyl: C#CCC(O)CC(=O)COC(C)=O, C#CCC([O])CC(=O)COC(C)=O + [H], 4.721

**Proton affinity**

substituent: molecule, product, proton affinity (eV)
vinyl: C=CC(O)(C#N)C[N+](=O)[O-], C=CC(O)(C#[NH+])C[N+](=O)[O-], 8.012
H: N#CC(O)C[N+](=O)[O-], [NH+]#CC(O)C[N+](=O)[O-], 7.840
methylthio: CSC(O)(C#N)C[N+](=O)[O-], CSC(O)(C#[NH+])C[N+](=O)[O-], 7.984
methylsulfonyl: CS(=O)(=O)C(O)(C#N)C[N+](=O)[O-], CS(=O)(=O)C(O)(C#[NH+])C[N+](=O)[O-], 7.717
methyl: CC(O)(C#N)C[N+](=O)[O-], CC(O)(C#[NH+])C[N+](=O)[O-], 7.974
acetyl: CC(=O)C(O)(C#N)C[N+](=O)[O-], CC(=O)C(O)(C#[NH+])C[N+](=O)[O-], 7.848
amino: N#CC(N)(O)C[N+](=O)[O-], [NH+]#CC(N)(O)C[N+](=O)[O-], 7.941
4-methylphenyl: Cc1ccc(C(O)(C#N)C[N+](=O)[O-])cc1, Cc1ccc(C(O)(C#[NH+])C[N+](=O)[O-])cc1, 8.171